Reaction enthalpies from bond strengths, computed (gas phase, 298.15 K, bond dissociation enthalpies in kJ/mol, ±1.9 kJ/mol)

CC#CCBCC#N + Cl -> CC#CCl + CBCC#N
Broken: C-C in CC#CCBCC#N 493.5, Cl-H in Cl 431.1
Formed: C-Cl in CC#CCl 458.8, C-H in CBCC#N 396.8
ΔH = 924.6 - 855.6 = 69.0 kJ/mol

CC(=O)BCF + C -> CCBC(C)=O + F
Broken: C-F in CC(=O)BCF 418.2, C-H in C 438.0
Formed: C-C in CCBC(C)=O 335.2, F-H in F 570.3
ΔH = 856.2 - 905.5 = -49.3 kJ/mol